Isomers (calculated, isolated molecules, 298.15 K, machine-learned potential, ±0.011 eV):

C8H11BClF3O3

isomer	enthalpy above the lowest of these (eV)
CO[C@H]1CC[C@]1(Cl)/C(=C\B(O)O)C(F)(F)F	0.112
CO[C@H]1CC[C@]1(Cl)/C(=C/B(O)O)C(F)(F)F	0.066
CO[C@H]1CC[C@@]1(Cl)/C(=C/B(O)O)C(F)(F)F	0.031
CO[C@H]1CC[C@@]1(Cl)/C(=C\B(O)O)C(F)(F)F	0.000

C8H5F3O2

isomer	enthalpy above the lowest of these (eV)
[O-]/[O+]=C/c1ccc(C(F)(F)F)cc1	0.044
[O-]/[O+]=C\c1ccc(C(F)(F)F)cc1	0.000